## Proton affinities, computed (gas phase, 298.15 K, from a machine-learned potential, ±0.6 kcal/mol)

### CSN1CCOC(Cc2ccccc2)C1

ion formed	atom	proton affinity (kcal/mol)
CS[NH+]1CCOC(Cc2ccccc2)C1	N	222.6
C[SH+]N1CCOC(Cc2ccccc2)C1	S	204.5
CSN1CC[OH+]C(Cc2ccccc2)C1	O	204.2

### COC1(Cc2cccc3ccccc23)CCCCC1

ion formed	atom	proton affinity (kcal/mol)
C[OH+]C1(Cc2cccc3ccccc23)CCCCC1	O	209.0

### CCCOC(=O)c1cccc(C(=O)O)c1

ion formed	atom	proton affinity (kcal/mol)
CCCOC(=[OH+])c1cccc(C(=O)O)c1	O	202.8
CCCOC(=O)c1cccc(C(O)=[OH+])c1	O	197.5
CCC[OH+]C(=O)c1cccc(C(=O)O)c1	O	183.5

### O=C(CBr)OCS

ion formed	atom	proton affinity (kcal/mol)
[OH+]=C(CBr)OCS	O	194.0
O=C(CBr)OC[SH2+]	S	182.3
O=C(CBr)[OH+]CS	O	175.4